## Proton affinities, calculated (isolated molecules, 298.15 K, machine-learned potential, ±0.5 kcal/mol)

### CC(C)C(CBr)C(=O)O

{"ion_formed": "CC(C)C(CBr)C(O)=[OH+]", "atom": "O", "proton_affinity_kcal_per_mol": 197.9}

### CC(C)CC(CCl)C(=O)O

{"ion_formed": "CC(C)CC(CCl)C(O)=[OH+]", "atom": "O", "proton_affinity_kcal_per_mol": 195.0}

### CC(C)CCC(=O)O

{"ion_formed": "CC(C)CCC(O)=[OH+]", "atom": "O", "proton_affinity_kcal_per_mol": 193.9}

### CC(CC#N)C(=O)O

{"ion_formed": "CC(CC#[NH+])C(=O)O", "atom": "N", "proton_affinity_kcal_per_mol": 193.6}
{"ion_formed": "CC(CC#N)C(O)=[OH+]", "atom": "O", "proton_affinity_kcal_per_mol": 189.6}
{"ion_formed": "CC(CC#N)C(=O)[OH2+]", "atom": "O", "proton_affinity_kcal_per_mol": 173.3}

### CC(CC(=O)O)C(=O)O

{"ion_formed": "CC(CC(O)=[OH+])C(=O)O", "atom": "O", "proton_affinity_kcal_per_mol": 208.0}
{"ion_formed": "CC(CC(=O)O)C(O)=[OH+]", "atom": "O", "proton_affinity_kcal_per_mol": 207.7}

### CC(CCl)C(=O)O

{"ion_formed": "CC(CCl)C(O)=[OH+]", "atom": "O", "proton_affinity_kcal_per_mol": 194.7}

### CC(CN)C(=O)O

{"ion_formed": "CC(C[NH3+])C(=O)O", "atom": "N", "proton_affinity_kcal_per_mol": 223.2}

### CC(CP(C)C)C(=O)O

{"ion_formed": "CC(C[PH+](C)C)C(=O)O", "atom": "P", "proton_affinity_kcal_per_mol": 231.2}

### CC(Cl)C(=O)O

{"ion_formed": "CC(Cl)C(O)=[OH+]", "atom": "O", "proton_affinity_kcal_per_mol": 189.4}

### CC(Oc1ccccc1)C(=O)O

{"ion_formed": "CC(Oc1ccccc1)C(O)=[OH+]", "atom": "O", "proton_affinity_kcal_per_mol": 197.9}
{"ion_formed": "CC([OH+]c1ccccc1)C(=O)O", "atom": "O", "proton_affinity_kcal_per_mol": 196.5}

### CC(S)C(=O)O

{"ion_formed": "CC(S)C(O)=[OH+]", "atom": "O", "proton_affinity_kcal_per_mol": 190.3}
{"ion_formed": "CC([SH2+])C(=O)O", "atom": "S", "proton_affinity_kcal_per_mol": 188.0}

### CCC(C(=O)O)c1ccco1

{"ion_formed": "CCC(C(O)=[OH+])c1ccco1", "atom": "O", "proton_affinity_kcal_per_mol": 201.6}